Bond dissociation enthalpies, computed (isolated molecules, 298.15 K, from a machine-learned potential, ±2 kJ/mol)

FC(F)(F)Oc1ccno1:

bond,radicals formed,bond dissociation enthalpy (kJ/mol)
C-O,F[C](F)F + [O]c1ccno1,284.0
C-O,[O]C(F)(F)F + [c]1ccno1,473.5
C-H,FC(F)(F)Oc1c[c]no1 + [H],489.3
C-H,FC(F)(F)Oc1[c]cno1 + [H],514.8
C-F,[F] + F[C](F)Oc1ccno1,532.9

FC(F)(F)c1cc(-c2ccccc2)on1:

bond,radicals formed,bond dissociation enthalpy (kJ/mol)
C-C,F[C](F)F + [c]1cc(-c2ccccc2)on1,462.2
C-H,FC(F)(F)c1cc(-c2c[c]ccc2)on1 + [H],472.7
C-H,FC(F)(F)c1cc(-c2[c]cccc2)on1 + [H],473.2
C-H,FC(F)(F)c1cc(-c2cc[c]cc2)on1 + [H],473.9
C-F,[F] + F[C](F)c1cc(-c2ccccc2)on1,502.7
C-H,FC(F)(F)c1[c]c(-c2ccccc2)on1 + [H],510.5
C-C,FC(F)(F)c1c[c]on1 + [c]1ccccc1,535.0

FC(F)(F)c1cc(Cc2ccccc2)no1:

bond,radicals formed,bond dissociation enthalpy (kJ/mol)
C-H,FC(F)(F)c1cc([CH]c2ccccc2)no1 + [H],348.5
C-C,[CH2]c1cc(C(F)(F)F)on1 + [c]1ccccc1,395.3
C-C,FC(F)(F)c1c[c]no1 + [CH2]c1ccccc1,412.1
C-C,F[C](F)F + [c]1cc(Cc2ccccc2)no1,466.9
C-H,FC(F)(F)c1cc(Cc2[c]cccc2)no1 + [H],471.8
C-H,FC(F)(F)c1cc(Cc2c[c]ccc2)no1 + [H],472.0
C-H,FC(F)(F)c1cc(Cc2cc[c]cc2)no1 + [H],473.3
C-F,[F] + F[C](F)c1cc(Cc2ccccc2)no1,495.3
C-H,FC(F)(F)c1[c]c(Cc2ccccc2)no1 + [H],512.9

FC(F)(F)c1cc(Cl)on1:

bond,radicals formed,bond dissociation enthalpy (kJ/mol)
C-Cl,FC(F)(F)c1c[c]on1 + [Cl],417.4
C-C,F[C](F)F + Clc1c[c]no1,456.6
C-F,[F] + F[C](F)c1cc(Cl)on1,500.8
C-H,FC(F)(F)c1[c]c(Cl)on1 + [H],518.6